Calculated positions (bohr), displacements from the relaxed shape (bohr), forces (hartree/bohr, ±0.00018) and work on the way back, half of force times distance (hartree), distorted molecules. Atoms in the order of the SMILES, hydrogens last

CC#C[C@@H]1CC[C@H](CC(C)=O)CC1

{"atoms": ["C", "C", "C", "C", "C", "C", "C", "C", "C", "C", "O", "C", "C", "H", "H", "H", "H", "H", "H", "H", "H", "H", "H", "H", "H", "H", "H", "H", "H", "H", "H"],
 "positions": [[7.736, -2.24, 2.927], [5.774, -0.312, 2.693], [4.158, 1.288, 2.509], [2.02, 2.85, 2.104], [-0.21, 2.42, 3.739], [-1.484, 0.125, 2.559], [-2.151, 0.59, -0.21], [-3.399, -1.726, -1.362], [-4.617, -1.28, -3.913], [-5.347, -3.614, -5.378], [-5.017, 0.822, -4.727], [0.209, 1.356, -1.687], [1.484, 3.656, -0.517], [9.607, -1.402, 2.773], [7.547, -3.659, 1.45], [7.611, -3.192, 4.747], [2.884, 4.964, 3.066], [-1.524, 4.016, 3.723], [0.282, 2.043, 5.705], [-3.187, -0.354, 3.621], [-0.211, -1.5, 2.69], [-3.501, 2.153, -0.312], [-2.042, -3.279, -1.533], [-4.899, -2.434, -0.12], [-3.638, -4.604, -5.969], [-6.418, -4.908, -4.188], [-6.446, -3.091, -7.031], [-0.291, 1.755, -3.646], [1.541, -0.229, -1.689], [0.196, 5.268, -0.608], [3.178, 4.159, -1.575]],
 "displacements": [[0.0, 0.0, 0.0], [0.0, 0.0, 0.0], [0.0, 0.0, 0.0], [-0.145, -0.351, -0.162], [0.0, 0.0, 0.0], [0.0, 0.0, 0.0], [0.0, 0.0, 0.0], [0.0, 0.0, 0.0], [0.0, 0.0, 0.0], [0.0, 0.0, 0.0], [0.0, 0.0, 0.0], [0.0, 0.0, 0.0], [0.0, 0.0, 0.0], [0.0, 0.0, 0.0], [0.0, 0.0, 0.0], [0.0, 0.0, 0.0], [0.0, 0.0, 0.0], [0.0, 0.0, 0.0], [0.0, 0.0, 0.0], [0.0, 0.0, 0.0], [0.0, 0.0, 0.0], [0.0, 0.0, 0.0], [0.0, 0.0, 0.0], [0.0, 0.0, 0.0], [0.0, 0.0, 0.0], [0.0, 0.0, 0.0], [0.0, 0.0, 0.0], [0.0, 0.0, 0.0], [0.0, 0.0, 0.0], [0.0, 0.0, 0.0], [0.0, 0.0, 0.0]],
 "forces": [[0.0011, 0.0019, 0.001], [0.0029, -0.0019, 0.001], [0.007, -0.0314, -0.0066], [0.055, 0.136, 0.0627], [-0.0223, -0.0261, -0.0025], [-0.0147, -0.0061, 0.0074], [0.0002, 0.0007, 0.0001], [0.0005, 0.0002, 0.0002], [-0.0002, -0.0008, 0.0001], [0.0003, 0.0005, -0.0007], [-0.0001, 0.0006, -0.0001], [-0.0051, 0.0007, -0.0177], [-0.0134, -0.0201, -0.0256], [0.0006, -0.0002, 0.0001], [-0.0003, 0.0001, -0.0002], [-0.0001, 0.0002, 0.0], [-0.0182, -0.0493, -0.0217], [0.0045, 0.0007, -0.0031], [0.0035, 0.0007, -0.0027], [-0.0018, -0.0024, -0.0011], [0.0001, 0.0005, 0.0004], [-0.0002, 0.0002, 0.0001], [-0.0001, 0.0, 0.0], [0.0001, 0.0001, -0.0001], [-0.0001, 0.0001, 0.0], [-0.0002, -0.0003, 0.0003], [0.0001, -0.0001, 0.0004], [-0.0013, -0.0025, -0.0009], [0.0001, 0.0007, 0.0001], [0.001, -0.0013, 0.0051], [0.0011, -0.0012, 0.0039]],
 "work": [[0.0], [0.0], [0.0], [0.0329], [0.0], [0.0], [0.0], [0.0], [0.0], [0.0], [0.0], [0.0], [0.0], [0.0], [0.0], [0.0], [0.0], [0.0], [0.0], [0.0], [0.0], [0.0], [0.0], [0.0], [0.0], [0.0], [0.0], [0.0], [0.0], [0.0], [0.0]]}

Sum of the work: 0.0329 hartree. Energy above the relaxed shape: 0.0379 hartree

C=CCC(=C)CO/C=C/OC(C)=O

{"atoms": ["C", "C", "C", "C", "C", "C", "O", "C", "C", "O", "C", "C", "O", "H", "H", "H", "H", "H", "H", "H", "H", "H", "H", "H", "H", "H", "H"],
 "positions": [[2.559, 6.617, -0.88], [3.018, 4.957, -2.721], [4.735, 2.653, -2.674], [3.633, 0.342, -3.155], [4.307, -0.92, -5.222], [1.598, -0.44, -1.403], [0.637, -2.645, -2.091], [-0.897, -3.83, -0.271], [-2.079, -2.548, 1.559], [-4.08, -3.628, 2.995], [-5.176, -2.27, 4.287], [-7.149, -3.835, 6.064], [-5.071, -0.043, 4.864], [3.464, 6.007, 0.834], [1.079, 7.928, -0.646], [2.215, 5.164, -4.687], [6.298, 3.11, -3.841], [5.844, 2.834, -0.588], [3.61, -2.806, -5.394], [5.551, -0.303, -6.241], [0.112, 1.008, -1.215], [2.226, -0.194, 0.511], [-1.971, -5.288, -0.751], [-1.907, -0.603, 1.981], [-8.501, -4.803, 4.668], [-8.475, -2.8, 7.164], [-6.052, -5.381, 7.255]],
 "displacements": [[0.072, 0.046, -0.174], [-0.018, -0.154, -0.04], [-0.152, -0.307, -0.059], [-0.036, -0.109, 0.038], [-0.022, 0.039, -0.051], [-0.052, -0.127, -0.037], [-0.097, 0.11, -0.148], [0.235, -0.217, 0.152], [0.097, -0.168, 0.049], [-0.034, 0.016, 0.144], [0.162, -0.008, -0.29], [0.06, 0.054, 0.122], [-0.096, 0.01, -0.084], [0.073, -0.275, -0.272], [-0.052, -0.164, 0.2], [0.123, -0.27, -0.215], [-0.087, -0.177, 0.152], [0.077, -0.06, 0.158], [0.182, -0.056, 0.15], [-0.247, 0.027, 0.203], [0.02, -0.044, 0.208], [-0.178, 0.098, -0.055], [-0.231, 0.205, 0.181], [-0.17, -0.098, -0.176], [-0.216, 0.215, 0.063], [-0.024, -0.098, 0.109], [0.141, -0.202, 0.072]],
 "forces": [[0.0142, -0.0443, 0.0122], [-0.0163, 0.003, -0.0453], [0.0595, 0.1095, 0.0946], [-0.0297, -0.0477, -0.0209], [-0.1334, -0.0802, 0.1236], [0.0064, 0.0662, 0.0116], [-0.036, -0.0913, 0.0229], [0.0073, 0.0891, 0.0028], [0.0084, 0.0101, -0.0002], [0.1546, -0.1448, -0.1777], [-0.1913, 0.1274, 0.2432], [0.0163, -0.0515, -0.0424], [0.024, 0.0083, -0.0328], [0.0036, 0.0081, 0.0128], [-0.0088, 0.0193, -0.0125], [0.0006, 0.002, 0.0236], [0.0135, -0.0021, -0.0209], [-0.0319, -0.0137, -0.0452], [-0.0056, -0.0064, -0.0118], [0.1377, 0.0662, -0.1159], [-0.0031, 0.0052, -0.0188], [0.017, -0.0198, 0.0192], [-0.0194, -0.0798, -0.035], [0.0084, 0.0135, 0.0078], [0.0233, 0.0007, 0.0187], [0.006, 0.02, 0.0131], [-0.0252, 0.0331, -0.0267]],
 "work": [[0.0016], [-0.0008], [0.0241], [-0.0027], [0.0032], [0.0046], [0.005], [0.0086], [0.0004], [0.0166], [0.0513], [0.0035], [-0.0003], [0.0027], [0.0026], [0.0028], [0.002], [0.0044], [0.0012], [0.0279], [0.0021], [0.003], [0.0091], [0.0021], [0.0019], [0.0003], [0.0061]]}

Sum of the work: 0.1832 hartree. Energy above the relaxed shape: 0.1739 hartree